## Calculated electron affinities of radicals (isolated molecules, 298.15 K, ±0.5 kcal/mol)

radical: anion | electron affinity (kcal/mol)
[CH2]C(=O)NN1CC1c1cccs1: [CH2-]C(=O)NN1CC1c1cccs1 | 44.4
CC(=O)[N]N1CC1c1cccs1: CC(=O)[N-]N1CC1c1cccs1 | 56.8